Proton affinities, calculated (isolated molecules, 298.15 K, machine-learned potential, ±2 kJ/mol)

CC(=O)OC(CBr)CCO

ion formed	atom	proton affinity (kJ/mol)
CC(=[OH+])OC(CBr)CCO	O	845.9
CC(=O)[OH+]C(CBr)CCO	O	815.2

CC(=O)OC(CC#N)C(=O)O

ion formed	atom	proton affinity (kJ/mol)
CC(=[OH+])OC(CC#N)C(=O)O	O	810.0
CC(=O)OC(CC#[NH+])C(=O)O	N	804.7

CC(=O)OC(CC#N)C1CC1

ion formed	atom	proton affinity (kJ/mol)
CC(=[OH+])OC(CC#N)C1CC1	O	831.1
CC(=O)OC(CC#[NH+])C1CC1	N	809.2
CC(=O)[OH+]C(CC#N)C1CC1	O	756.0

CC(=O)OC(CC#N)CS(C)(=O)=O

ion formed	atom	proton affinity (kJ/mol)
CC(=[OH+])OC(CC#N)CS(C)(=O)=O	O	838.7
CC(=O)OC(CC#N)CS(C)(=O)=[OH+]	O	837.8
CC(=O)OC(CC#[NH+])CS(C)(=O)=O	N	812.2

CC(=O)OC(CC#N)S(C)(=O)=O

ion formed	atom	proton affinity (kJ/mol)
CC(=O)OC(CC#N)S(C)(=O)=[OH+]	O	803.6
CC(=O)OC(CC#[NH+])S(C)(=O)=O	N	794.4
CC(=[OH+])OC(CC#N)S(C)(=O)=O	O	781.5
CC(=O)[OH+]C(CC#N)S(C)(=O)=O	O	727.6

CC(=O)OC(CC#N)c1ccco1

ion formed	atom	proton affinity (kJ/mol)
CC(=[OH+])OC(CC#N)c1ccco1	O	828.9
CC(=O)OC(CC#[NH+])c1ccco1	N	804.6
CC(=O)[OH+]C(CC#N)c1ccco1	O	753.5

CC(=O)OC(CC(=O)O)CC1CC1

ion formed	atom	proton affinity (kJ/mol)
CC(=[OH+])OC(CC(=O)O)CC1CC1	O	859.7

CC(=O)OC(CC(=O)O)CP(C)C

ion formed	atom	proton affinity (kJ/mol)
CC(=O)OC(CC(=O)O)C[PH+](C)C	P	988.4
CC(=O)OC(CC(O)=[OH+])CP(C)C	O	882.8
CC(=[OH+])OC(CC(=O)O)CP(C)C	O	866.0
CC(=O)[OH+]C(CC(=O)O)CP(C)C	O	807.9